## Tautomeric equilibria, computed (isolated molecules, 298.15 K, machine-learned potential, ±2 kJ/mol)

tautomer A: tautomer B | ΔH (A to B) (kJ/mol) | ΔG (A to B) (kJ/mol) | B at equilibrium (%)
C#CCC1=C(O)C(c2ccco2)CC1: C#CCC1CCC(c2ccco2)C1=O | -38 | -37 | >99
C#CCC1CCC(c2ccco2)=C1O: C#CCC1CCC(c2ccco2)C1=O | -10 | -10 | 98
CC(=O)NCC=CC(O)=CC1CC1: CC(=O)NCC=CC(=O)CC1CC1 | -30 | -29 | >99
CC(O)=NCC=CC(=O)CC1CC1: CC(=O)NCC=CC(=O)CC1CC1 | -52 | -52 | >99
CC(O)=NCC=CC(O)=CC1CC1: CC(=O)NCC=CC(=O)CC1CC1 | -85 | -92 | >99
C=C(O)NCC=CC(O)=CC1CC1: CC(=O)NCC=CC(=O)CC1CC1 | -138 | -145 | >99
O=C1SC=CC1=CNO: ON=Cc1ccsc1O | -18 | -19 | >99
O=NCc1ccsc1O: ON=Cc1ccsc1O | -93 | -92 | >99
O=NCC1C=CSC1=O: ON=Cc1ccsc1O | -89 | -84 | >99
O=C1SC=CC1C=NO: ON=Cc1ccsc1O | -29 | -26 | >99
C=C(O)OCN=CCCN: CC(=O)OCN=CCCN | -112 | -115 | >99
O=C1CC(c2ccco2)=NC(O)=N1: O=c1cc(-c2ccco2)[nH]c(=O)[nH]1 | -118 | -117 | >99
O=c1nc(O)cc(-c2ccco2)[nH]1: O=c1cc(-c2ccco2)[nH]c(=O)[nH]1 | -46 | -46 | >99
O=c1cc(-c2ccco2)nc(O)[nH]1: O=c1cc(-c2ccco2)[nH]c(=O)[nH]1 | -38 | -39 | >99
O=C1N=C(O)CC(c2ccco2)=N1: O=c1cc(-c2ccco2)[nH]c(=O)[nH]1 | -120 | -118 | >99
N=c1nncc[nH]1: Nc1nccnn1 | -85 | -83 | >99
N=c1nccn[nH]1: Nc1nccnn1 | -45 | -44 | >99
CC(C)(C)COC=[N+]([O-])O: CC(C)(C)COC[N+](=O)[O-] | -63 | -61 | >99
C=CCC=C(S)OC=[N+]([O-])O: C=CCCC(=S)OC[N+](=O)[O-] | -115 | -112 | >99
C=CCCC(=S)OC=[N+]([O-])O: C=CCCC(=S)OC[N+](=O)[O-] | -68 | -66 | >99
C=CCC=C(S)OC[N+](=O)[O-]: C=CCCC(=S)OC[N+](=O)[O-] | -57 | -53 | >99